Calculated molecules in contact (isolated molecules, best geometry found, against the relaxed molecules far apart, machine-learned potential, ±0.4 kJ/mol)

pair: energy gained on contact (kJ/mol); closest contact
C#CC/C=C/S with acetylene, C#C: 10; H···H 2.67 Å
methylamine, CN with chloromethane, CCl: 16; N···H 2.44 Å
OC(O)C[SiH3] with thiophene, c1ccsc1: 21; H···C 2.51 Å
[C-]#[N+]CO with ethylene oxide, C1CO1: 40; H···O 1.81 Å